Calculated isomers (isolated molecules, 298.15 K):

C7H14O (±1.5 kJ/mol):

| isomer | ΔH relative to the lowest isomer listed (kJ/mol) |
| --- | --- |
| CCCC[C@@H](C)C=O | 0.0 |
| C=C[C@@H](C)CCCO | 55.8 |

C7H15N (±1.5 kJ/mol):

| isomer | ΔH relative to the lowest isomer listed (kJ/mol) |
| --- | --- |
| CC(C)/C=C/CCN | 21.3 |
| C/N=C(\C)C(C)(C)C | 0.0 |

C11H14O2 (±1 kJ/mol):

| isomer | ΔH relative to the lowest isomer listed (kJ/mol) |
| --- | --- |
| CC#CCC(=O)/C=C(/O)C1CCC1 | 45.1 |
| CC#CCC(=O)/C=C(\O)C1CCC1 | 0.0 |

C6H7ClF2 (±1.7 kJ/mol):

| isomer | ΔH relative to the lowest isomer listed (kJ/mol) |
| --- | --- |
| C#CCC[C@@H](Cl)C(F)F | 124.1 |
| C=C(/C=C/CCl)C(F)F | 69.8 |
| FC(F)C1=CCC[C@@H]1Cl | 0.0 |
| FC(F)[C@@H]1C[C@H]1/C=C\Cl | 101.2 |
| FC(F)[C@@H]1C=C(CCl)C1 | 96.9 |
| C#C[C@@H](Cl)CCC(F)F | 130.4 |

C7H9Br (±0.8 kJ/mol):

| isomer | ΔH relative to the lowest isomer listed (kJ/mol) |
| --- | --- |
| CC#C[C@@H]1CC[C@H]1Br | 0.0 |
| CC#C[C@@H]1CC[C@@H]1Br | 7.4 |

C10H15N7O2 (±1.2 kJ/mol):

| isomer | ΔH relative to the lowest isomer listed (kJ/mol) |
| --- | --- |
| O=C(N[C@@H]1CNCO1)c1nc(/C=N/[C@H]2CCN2)n[nH]1 | 8.6 |
| O=C(N[C@@H]1CNCO1)c1nc(/C=N\[C@@H]2CCN2)n[nH]1 | 13.0 |
| O=C(N[C@@H]1CNCO1)c1nc(/C=N/[C@@H]2CCN2)n[nH]1 | 0.0 |
| O=C(N[C@@H]1CNCO1)c1nc(/C=N\[C@H]2CCN2)n[nH]1 | 16.5 |